Geometry and vibrations (computed, gas phase, Å, at the energy minimum):

C[C@@H]1CC[C@@H]2[C@]1(Br)CCCC[C@]2(C=O)O[C@H]1CCS1, C15H23BrO2S:

42
C[C@@H]1CC[C@@H]2[C@]1(Br)CCCC[C@]2(C=O)O[C@H]1CCS1
C -2.1945 3.1871 0.0658
C -0.7112 2.8153 0.0475
C -0.2376 2.5511 -1.3816
C -0.6930 1.1162 -1.6790
C -0.8134 0.4231 -0.2972
C -0.4166 1.4776 0.7612
Br 1.5305 1.4830 1.1251
C -1.1382 1.3185 2.0914
C -0.8534 0.0567 2.8948
C -1.1022 -1.2593 2.1603
C -0.0227 -1.5980 1.1283
C -0.1815 -0.9809 -0.2748
C -1.1586 -1.8531 -1.0626
O -0.9427 -2.3275 -2.1478
O 1.0565 -0.9067 -0.9542
C 1.8167 -2.0690 -1.0122
C 2.8848 -1.9925 -2.0950
C 4.0129 -2.6379 -1.2770
S 3.1198 -2.3293 0.2935
H -2.3427 4.0818 -0.5384
H -2.8193 2.3988 -0.3575
H -2.5525 3.4018 1.0708
H -0.1451 3.6146 0.5255
H 0.8482 2.6134 -1.4284
H -0.6480 3.2736 -2.0860
H -1.6613 1.1101 -2.1793
H 0.0101 0.5935 -2.3202
H -1.8779 0.2583 -0.0939
H -0.9197 2.1929 2.7082
H -2.2089 1.3469 1.8677
H -1.4879 0.0886 3.7828
H 0.1795 0.0711 3.2474
H -2.0995 -1.2592 1.7102
H -1.1093 -2.0601 2.9009
H 0.0429 -2.6835 1.0150
H 0.9416 -1.2682 1.5148
H -2.1245 -2.0264 -0.5481
H 1.1882 -2.9550 -1.0768
H 3.0989 -0.9409 -2.2752
H 2.6241 -2.4766 -3.0347
H 4.9795 -2.1469 -1.3329
H 4.1279 -3.7030 -1.4585

Frequencies (harmonic, cm-1): 35, 42, 62, 82, 93, 107, 126, 138, 156, 178, 186, 206, 236, 254, 260, 270, 298, 309, 333, 352, 366, 406, 413, 442, 476, 498, 513, 542, 573, 631, 670, 684, 725, 751, 785, 813, 822, 830, 838, 848, 890, 910, 941, 951, 972, 974, 980, 988, 1003, 1010, 1012, 1035, 1053, 1081, 1094, 1109, 1119, 1126, 1135, 1144, 1157, 1184, 1200, 1203, 1219, 1237, 1251, 1254, 1256, 1274, 1296, 1298, 1309, 1318, 1329, 1348, 1352, 1363, 1383, 1388, 1390, 1396, 1401, 1407, 1414, 1418, 1478, 1484, 1489, 1493, 1498, 1503, 1504, 1507, 1514, 1517, 1786, 2899, 3001, 3020, 3023, 3030, 3036, 3038, 3062, 3066, 3068, 3072, 3075, 3076, 3084, 3086, 3090, 3096, 3108, 3113, 3123, 3128, 3140, 3148
Zero-point energy: 226.3 kcal/mol
Entropy at 298.15 K (vibrations below 60 cm^-1 counted as 60): 589.1 J/(mol K)
Rotational constants (GHz): 0.418, 0.234, 0.216

C=Cc1cc(OCC)cc(N)c1C, C11H15NO:

28
C=Cc1cc(OCC)cc(N)c1C
C 2.6737 1.6476 1.3403
C 1.3887 1.5575 1.6951
C 0.3343 0.9259 0.8796
C 0.6715 -0.1908 0.0992
C -0.3005 -0.8082 -0.6739
O -0.0812 -1.8982 -1.4598
C 1.2338 -2.4318 -1.4788
C 1.2239 -3.6146 -2.4145
C -1.6086 -0.3329 -0.6631
C -1.9441 0.7662 0.1144
N -3.2472 1.2731 0.0687
C -0.9721 1.4209 0.8938
C -1.3787 2.6434 1.6689
H 3.4001 2.1022 1.9977
H 3.0242 1.2860 0.3830
H 1.0904 1.9666 2.6523
H 1.6796 -0.5701 0.1425
H 1.5230 -2.7333 -0.4686
H 1.9367 -1.6672 -1.8207
H 2.2149 -4.0638 -2.4577
H 0.5158 -4.3651 -2.0695
H 0.9380 -3.3037 -3.4170
H -2.3535 -0.8372 -1.2643
H -3.5582 1.7112 0.9196
H -3.9258 0.6108 -0.2682
H -1.9538 3.3193 1.0344
H -0.5204 3.1963 2.0367
H -2.0046 2.3901 2.5296

Frequencies (harmonic, cm-1): 53, 78, 108, 113, 137, 148, 177, 226, 253, 258, 303, 325, 338, 344, 367, 413, 481, 511, 539, 606, 614, 642, 664, 696, 748, 777, 828, 851, 855, 913, 932, 937, 1004, 1024, 1055, 1067, 1083, 1092, 1141, 1151, 1190, 1200, 1233, 1279, 1309, 1326, 1337, 1369, 1403, 1417, 1433, 1457, 1476, 1493, 1500, 1509, 1510, 1528, 1538, 1632, 1653, 1667, 1681, 3012, 3015, 3052, 3055, 3077, 3132, 3138, 3146, 3149, 3169, 3185, 3226, 3241, 3567, 3668
Zero-point energy: 149.9 kcal/mol
Entropy at 298.15 K (vibrations below 60 cm^-1 counted as 60): 479.1 J/(mol K)
Rotational constants (GHz): 1.098, 0.538, 0.366

COC(=O)c1sc(O[C@@H](C)N)nc1Cl, C7H9ClN2O3S:

23
COC(=O)c1sc(O[C@@H](C)N)nc1Cl
C -1.4979 -4.2730 -2.3132
O -1.2535 -2.9969 -1.7111
C -0.1794 -2.9661 -0.8971
O 0.5275 -3.9164 -0.6825
C -0.0128 -1.6273 -0.3290
S -1.1081 -0.3321 -0.6980
C -0.1687 0.6911 0.3302
O -0.5584 1.9433 0.4798
C 0.2704 2.7972 1.3739
C 1.4667 3.2737 0.5906
N -0.5207 3.8724 1.8331
N 0.8691 0.1460 0.9023
C 0.9473 -1.1640 0.5275
Cl 2.2298 -2.0917 1.1569
H -1.6877 -5.0200 -1.5472
H -2.3708 -4.1341 -2.9400
H -0.6410 -4.5795 -2.9067
H 0.5593 2.1611 2.2063
H 1.1378 3.8888 -0.2468
H 2.1062 3.8702 1.2366
H 2.0337 2.4278 0.2124
H -1.3305 3.5589 2.3465
H -0.8183 4.4705 1.0755

Frequencies (harmonic, cm-1): 38, 51, 61, 90, 95, 131, 146, 167, 196, 224, 235, 276, 314, 327, 360, 363, 395, 449, 464, 478, 526, 606, 638, 672, 773, 783, 802, 810, 847, 932, 937, 1011, 1026, 1076, 1125, 1186, 1210, 1224, 1268, 1291, 1307, 1318, 1372, 1408, 1456, 1477, 1492, 1496, 1507, 1509, 1528, 1561, 1676, 1784, 3052, 3067, 3119, 3139, 3150, 3158, 3182, 3532, 3626
Zero-point energy: 105.1 kcal/mol
Entropy at 298.15 K (vibrations below 60 cm^-1 counted as 60): 514.6 J/(mol K)
Rotational constants (GHz): 1.012, 0.302, 0.241

c1ccc([C@@H]2COOO2)cc1, C8H8O3:

19
c1ccc([C@@H]2COOO2)cc1
C 2.3712 1.3392 0.6511
C 2.1829 0.5547 -0.4847
C 0.9308 0.0284 -0.7694
C -0.1452 0.2870 0.0808
C -1.4901 -0.3103 -0.2051
C -1.5365 -1.8618 -0.2059
O -1.7869 -2.1991 -1.5590
O -2.6426 -1.1133 -1.9501
O -1.8495 0.0181 -1.5492
C 0.0436 1.0788 1.2081
C 1.3016 1.6012 1.4969
H 3.3474 1.7476 0.8702
H 3.0129 0.3551 -1.1474
H 0.7761 -0.5739 -1.6547
H -2.2405 0.0789 0.4845
H -2.3379 -2.2240 0.4373
H -0.5847 -2.3125 0.0620
H -0.7942 1.2908 1.8593
H 1.4417 2.2150 2.3752

Frequencies (harmonic, cm-1): 40, 56, 118, 212, 305, 332, 407, 411, 531, 596, 625, 697, 709, 728, 748, 777, 809, 862, 889, 934, 971, 992, 1010, 1017, 1027, 1045, 1051, 1063, 1107, 1175, 1198, 1229, 1242, 1311, 1320, 1353, 1358, 1402, 1492, 1510, 1535, 1637, 1656, 3056, 3068, 3144, 3176, 3183, 3192, 3201, 3211
Zero-point energy: 92.5 kcal/mol
Entropy at 298.15 K (vibrations below 60 cm^-1 counted as 60): 393.2 J/(mol K)
Rotational constants (GHz): 3.070, 0.667, 0.626

Cc1ccc(CC(=O)NCCC#N)cc1, C12H14N2O:

29
Cc1ccc(CC(=O)NCCC#N)cc1
C -0.8337 0.5034 -4.2404
C -0.2930 -0.0369 -2.9471
C -1.1553 -0.5071 -1.9549
C -0.6614 -1.0362 -0.7703
C 0.7144 -1.1023 -0.5353
C 1.2413 -1.6285 0.7696
C 1.0951 -0.7062 1.9720
O 1.3721 -1.0822 3.0993
N 0.6556 0.5530 1.7222
C 0.3429 1.4411 2.8153
C -0.9178 1.0038 3.5710
C -2.0535 0.8855 2.6579
N -2.9098 0.7875 1.8870
C 1.5754 -0.6262 -1.5207
C 1.0779 -0.1046 -2.7112
H -0.0966 1.1252 -4.7445
H -1.7284 1.1004 -4.0719
H -1.1029 -0.3091 -4.9162
H -2.2253 -0.4561 -2.1091
H -1.3530 -1.3865 -0.0138
H 2.3034 -1.8622 0.6922
H 0.7390 -2.5546 1.0502
H 0.3071 0.7622 0.8023
H 0.2149 2.4434 2.4133
H 1.1752 1.4446 3.5155
H -0.7353 0.0351 4.0336
H -1.1593 1.7198 4.3554
H 2.6448 -0.6627 -1.3566
H 1.7661 0.2563 -3.4646

Frequencies (harmonic, cm-1): 16, 26, 33, 42, 58, 77, 136, 150, 184, 271, 280, 325, 352, 370, 374, 402, 413, 482, 491, 557, 574, 622, 649, 666, 729, 777, 813, 830, 857, 859, 883, 921, 939, 967, 988, 1012, 1014, 1041, 1066, 1092, 1131, 1134, 1203, 1206, 1228, 1242, 1246, 1269, 1303, 1321, 1332, 1350, 1365, 1404, 1419, 1444, 1465, 1480, 1484, 1496, 1502, 1556, 1559, 1622, 1666, 1735, 2295, 3040, 3062, 3074, 3082, 3107, 3109, 3126, 3129, 3141, 3168, 3168, 3184, 3186, 3623
Zero-point energy: 150.1 kcal/mol
Entropy at 298.15 K (vibrations below 60 cm^-1 counted as 60): 519.8 J/(mol K)
Rotational constants (GHz): 0.955, 0.372, 0.301